Bonds broken and formed, calculated (gas phase, 298.15 K, bond dissociation enthalpies in kJ/mol, from a machine-learned potential, ±2 kJ/mol)

c1ncc(C2CC2)[nH]1 + N -> Nc1ncc(C2CC2)[nH]1 + [H][H]: ΔH 41.6 kJ/mol
  broken: C-H in c1ncc(C2CC2)[nH]1 486.0, N-H in N 448.6
  formed: C-N in Nc1ncc(C2CC2)[nH]1 457.6, H-H in [H][H] 435.4